# Geometry and vibrations, computed (isolated molecules, Å, at the energy minimum)

## CO[C@H]1C[C@H](C(=O)OC2CNCNC2)C[C@@H]1NC(=O)c1nn[nH]n1, C13H21N7O4

45
C13H21N7O4
H 1.334 1.525 -2.184
N -0.343 0.397 -6.895
H 0.256 0.756 6.069
H 1.161 -0.809 -3.577
O -1.717 -0.790 0.632
H 0.988 -2.256 -7.623
H 0.825 -1.253 -1.069
H -1.034 1.885 -1.769
O 2.714 -0.544 -1.475
N -1.375 1.500 5.018
C 0.068 0.674 -4.429
H -0.897 -1.735 2.954
N 0.583 -0.008 -3.380
H 2.769 -2.448 -0.656
C 0.172 -0.055 -5.729
H -1.305 0.153 -1.558
H -2.974 -0.358 2.620
H -0.775 2.081 4.445
H -0.238 2.064 0.476
C -1.271 -1.084 3.742
N 0.632 -1.440 -7.156
C -0.237 1.042 0.106
C -2.500 1.041 4.214
C 1.189 0.435 0.228
H 1.935 1.228 0.293
H -2.996 1.898 3.763
C 1.382 -0.305 -1.093
H 0.535 -0.181 3.955
N 0.796 -1.219 -5.867
H 3.474 -1.169 0.357
C -0.610 0.375 5.535
C -2.104 0.041 3.139
O -0.447 1.771 -4.351
N -0.161 -0.607 4.556
C 0.718 0.625 -2.088
H 1.299 -0.207 1.102
C -1.181 0.237 0.964
H -3.218 0.553 4.879
H -1.248 -0.150 6.250
C -0.598 0.966 -1.393
H -1.928 -1.685 4.377
N -0.042 -0.499 -7.795
O -1.301 0.781 2.188
H 4.322 -1.708 -1.104
C 3.346 -1.519 -0.670

Harmonic vibrations (cm^-1): 9, 12, 24, 31, 44, 59, 67, 72, 94, 102, 112, 165, 167, 189, 206, 218, 241, 247, 269, 278, 306, 328, 374, 390, 420, 440, 464, 498, 513, 522, 528, 563, 593, 600, 648, 690, 691, 731, 736, 763, 787, 814, 824, 839, 847, 883, 896, 913, 922, 949, 957, 995, 1004, 1013, 1027, 1033, 1039, 1054, 1081, 1083, 1091, 1112, 1137, 1144, 1148, 1168, 1178, 1180, 1186, 1190, 1203, 1207, 1215, 1220, 1245, 1255, 1269, 1271, 1308, 1314, 1319, 1327, 1332, 1356, 1360, 1366, 1374, 1378, 1398, 1400, 1404, 1415, 1426, 1469, 1475, 1481, 1483, 1491, 1496, 1499, 1504, 1509, 1510, 1512, 1518, 1572, 1766, 1785, 2973, 3005, 3025, 3034, 3039, 3042, 3056, 3068, 3078, 3091, 3104, 3105, 3111, 3114, 3118, 3145, 3154, 3509, 3516, 3604, 3656
Zero-point energy: 10.159 eV
Entropy at 298.15 K (vibrations below 60 cm^-1 counted as 60): 664.8 J/(mol K)
Rotational constants (GHz): 0.599, 0.085, 0.080

## CO[C@H]1C[C@@H](C(=O)OC2CNCNC2)C[C@H]1NC(=O)c1nn[nH]n1, C13H21N7O4

45
C13H21N7O4
H 4.985 3.560 1.152
H 2.636 1.309 3.734
H 4.724 1.472 0.153
H 1.821 2.427 2.645
C -3.965 0.042 -1.023
C 1.104 -1.154 1.305
H 4.699 1.961 2.821
C -4.301 0.904 -2.195
C -2.201 -1.337 -0.064
H -0.437 -1.831 2.546
H -3.046 -1.837 0.409
C -0.582 -2.906 0.653
C 2.558 0.674 1.672
H 2.680 0.515 -0.479
H -0.869 0.252 0.527
N -2.730 -0.492 -1.103
N 3.915 2.082 0.158
N 3.895 2.532 2.592
H 0.077 -3.278 -2.669
O 2.003 -1.786 0.809
O -0.337 -1.664 -1.440
H 1.308 -2.933 -1.422
O 1.255 0.080 1.815
N -4.075 1.939 -4.044
H -1.290 -3.555 1.169
H 1.842 1.949 0.117
C 2.674 1.750 2.739
C 4.029 3.050 1.238
C -1.362 -0.597 0.994
N -5.468 1.510 -2.356
H -5.966 2.700 -3.944
H 0.328 -3.471 0.469
C 0.593 -2.489 -2.115
H -1.982 -0.218 1.802
N -3.443 1.155 -3.213
C 2.698 1.290 0.285
H 3.234 3.786 1.096
H -2.129 -0.246 -1.874
C -1.240 -2.381 -0.616
H 3.316 -0.098 1.816
H 1.126 -1.852 -2.815
C -0.319 -1.638 1.479
O -4.751 -0.143 -0.113
H -1.741 -3.158 -1.201
N -5.266 2.126 -3.505

Harmonic vibrations (cm^-1): 4, 14, 24, 38, 52, 54, 62, 79, 97, 112, 128, 157, 180, 199, 220, 235, 238, 251, 289, 317, 318, 337, 374, 386, 413, 456, 457, 470, 475, 536, 568, 591, 599, 621, 643, 693, 695, 726, 740, 754, 787, 792, 815, 840, 862, 878, 897, 906, 908, 954, 985, 996, 998, 1002, 1013, 1027, 1035, 1054, 1061, 1090, 1116, 1125, 1144, 1148, 1150, 1154, 1162, 1180, 1186, 1194, 1201, 1210, 1222, 1227, 1236, 1255, 1268, 1276, 1296, 1313, 1326, 1328, 1331, 1337, 1344, 1358, 1366, 1375, 1381, 1387, 1396, 1397, 1416, 1469, 1477, 1481, 1484, 1487, 1494, 1503, 1503, 1504, 1506, 1521, 1523, 1587, 1758, 1778, 3012, 3027, 3030, 3037, 3045, 3063, 3067, 3074, 3086, 3090, 3094, 3103, 3111, 3120, 3139, 3140, 3143, 3511, 3514, 3601, 3655
Zero-point energy: 10.169 eV
Entropy at 298.15 K (vibrations below 60 cm^-1 counted as 60): 659.2 J/(mol K)
Rotational constants (GHz): 0.341, 0.114, 0.100